Conformers (computed, gas phase, atoms numbered as in the SMILES, hydrogens last, ±0.1 kcal/mol)

**CO/C(CC(F)F)=N\Cc1ccc([N+](=O)[O-])cc1**

| conformer | shape | energy above the lowest (kcal/mol) |
| --- | --- | --- |
| 1 | C1-O2-C3-C4 -3°; O2-C3-C4-C5 -99°; C3-C4-C5-F6 -179°; C3-N8-C9-C10 180°; N8-C9-C10-C11 0° | 0.00 |
| 2 | C1-O2-C3-C4 -7°; O2-C3-C4-C5 -96°; C3-C4-C5-F6 -178°; C3-N8-C9-C10 85°; N8-C9-C10-C11 68° | 0.48 |
| 3 | C1-O2-C3-C4 7°; O2-C3-C4-C5 -170°; C3-C4-C5-F6 -169°; C3-N8-C9-C10 -84°; N8-C9-C10-C11 -66° | 0.53 |
| 4 | C1-O2-C3-C4 2°; O2-C3-C4-C5 -102°; C3-C4-C5-F6 -179°; C3-N8-C9-C10 -85°; N8-C9-C10-C11 113° | 0.54 |

**CO/C(CC(N)=O)=N/CBr**

| conformer | shape | energy above the lowest (kcal/mol) |
| --- | --- | --- |
| 1 | C1-O2-C3-C4 178°; O2-C3-C4-C5 -89°; C3-C4-C5-N6 71°; C4-C5-N6-H16 -13°; C3-N8-C9-Br10 85° | 0.00 |
| 2 | C1-O2-C3-C4 -178°; O2-C3-C4-C5 90°; C3-C4-C5-N6 -131°; C4-C5-N6-H16 9°; C3-N8-C9-Br10 -81° | 0.60 |
| 3 | C1-O2-C3-C4 179°; O2-C3-C4-C5 -75°; C3-C4-C5-N6 33°; C4-C5-N6-H16 175°; C3-N8-C9-Br10 -74° | 1.14 |

19
CO/C(CC(N)=O)=N/CBr conformer 1, 0.00 kcal/mol
C -0.3243 -2.2366 -1.3429
O 0.0820 -0.8639 -1.3239
C -0.4133 -0.1239 -0.3157
C 0.1203 1.2810 -0.3755
C 1.4229 1.3735 0.4097
N 2.4785 0.7522 -0.1771
O 1.4974 1.9575 1.4713
N -1.1954 -0.6400 0.5411
C -1.6422 0.1853 1.6215
Br -3.2238 1.2304 1.1012
H 0.1456 -2.6613 -2.2228
H 0.0088 -2.7414 -0.4396
H -1.4065 -2.3060 -1.4068
H 0.2930 1.5370 -1.4191
H -0.5853 1.9822 0.0571
H 2.3279 0.1302 -0.9503
H 3.3208 0.6619 0.3614
H -0.9185 0.9173 1.9729
H -1.9879 -0.4354 2.4376

19
CO/C(CC(N)=O)=N/CBr conformer 2, 0.60 kcal/mol
C -0.0952 1.3918 -2.4162
O -0.4298 0.2595 -1.6090
C -0.3112 0.4366 -0.2851
C -0.6374 -0.8395 0.4413
C 0.6167 -1.6802 0.6314
N 0.5011 -2.9825 0.2762
O 1.6338 -1.2149 1.1055
N 0.0365 1.5604 0.1915
C 0.2180 1.6721 1.6034
Br -1.5016 1.9230 2.5432
H -0.2264 1.0615 -3.4402
H 0.9324 1.6940 -2.2319
H -0.7544 2.2251 -2.1875
H -1.0352 -0.6110 1.4291
H -1.3988 -1.3732 -0.1227
H -0.3074 -3.3301 -0.1998
H 1.3085 -3.5711 0.3712
H 0.6814 0.8049 2.0648
H 0.7689 2.5736 1.8347

19
CO/C(CC(N)=O)=N/CBr conformer 3, 1.14 kcal/mol
C -1.1449 -2.3296 0.1342
O -1.0938 -1.0072 -0.4118
C -0.4419 -0.0893 0.3317
C -0.4407 1.2460 -0.3507
C 0.5200 1.3867 -1.5332
N 0.7221 0.2666 -2.2665
O 1.0302 2.4559 -1.7894
N 0.0708 -0.4306 1.4421
C 0.7465 0.5487 2.2317
Br 2.4984 1.0250 1.4856
H -1.7051 -2.9143 -0.5867
H -0.1404 -2.7242 0.2642
H -1.6456 -2.3189 1.0983
H -1.4446 1.4288 -0.7371
H -0.1857 2.0441 0.3380
H 1.2839 0.3458 -3.0938
H 0.1886 -0.5651 -2.0940
H 0.9703 0.1402 3.2080
H 0.2119 1.4914 2.3294

**CO/C(CC(N)=O)=N\CC(F)(F)F**

| conformer | shape | energy above the lowest (kcal/mol) |
| --- | --- | --- |
| 1 | C1-O2-C3-C4 -1°; O2-C3-C4-C5 -86°; C3-C4-C5-N6 -63°; C4-C5-N6-H19 174°; C3-N8-C9-C10 172° | 0.00 |
| 2 | C1-O2-C3-C4 -1°; O2-C3-C4-C5 -176°; C3-C4-C5-N6 -10°; C4-C5-N6-H19 9°; C3-N8-C9-C10 -178°; hydrogen bond N6-H···N8 1.95 Å | 0.69 |
| 3 | C1-O2-C3-C4 0°; O2-C3-C4-C5 -87°; C3-C4-C5-N6 -65°; C4-C5-N6-H19 12°; C3-N8-C9-C10 -103° | 1.46 |

**CO/C(CC(N)=O)=N\CC(N)=O**

| conformer | shape | energy above the lowest (kcal/mol) |
| --- | --- | --- |
| 1 | C1-O2-C3-C4 1°; O2-C3-C4-C5 75°; C3-C4-C5-N6 23°; C4-C5-N6-H18 178°; C3-N8-C9-C10 -78°; hydrogen bond N6-H···O12 1.98 Å | 0.00 |
| 2 | C1-O2-C3-C4 -5°; O2-C3-C4-C5 -81°; C3-C4-C5-N6 -58°; C4-C5-N6-H18 10°; C3-N8-C9-C10 -179° | 0.64 |

**CO/C(CC(N)=O)=N/CCCl**

| conformer | shape | energy above the lowest (kcal/mol) |
| --- | --- | --- |
| 1 | C1-O2-C3-C4 178°; O2-C3-C4-C5 -86°; C3-C4-C5-N6 61°; C4-C5-N6-H17 -10°; C3-N8-C9-C10 110° | 0.00 |
| 2 | C1-O2-C3-C4 -177°; O2-C3-C4-C5 86°; C3-C4-C5-N6 -50°; C4-C5-N6-H17 10°; C3-N8-C9-C10 122° | 0.64 |
| 3 | C1-O2-C3-C4 -178°; O2-C3-C4-C5 83°; C3-C4-C5-N6 -58°; C4-C5-N6-H17 10°; C3-N8-C9-C10 174° | 1.08 |
| 4 | C1-O2-C3-C4 176°; O2-C3-C4-C5 -91°; C3-C4-C5-N6 70°; C4-C5-N6-H17 -171°; C3-N8-C9-C10 -103° | 1.50 |
| 5 | C1-O2-C3-C4 177°; O2-C3-C4-C5 -105°; C3-C4-C5-N6 178°; C4-C5-N6-H17 -4°; C3-N8-C9-C10 -117° | 1.70 |

**CO/C(CC(N)=O)=N\CCCl**

| conformer | shape | energy above the lowest (kcal/mol) |
| --- | --- | --- |
| 1 | C1-O2-C3-C4 1°; O2-C3-C4-C5 -85°; C3-C4-C5-N6 -51°; C4-C5-N6-H17 177°; C3-N8-C9-C10 153° | 0.00 |
| 2 | C1-O2-C3-C4 -9°; O2-C3-C4-C5 -80°; C3-C4-C5-N6 -55°; C4-C5-N6-H17 175°; C3-N8-C9-C10 79° | 0.95 |
| 3 | C1-O2-C3-C4 -2°; O2-C3-C4-C5 -85°; C3-C4-C5-N6 -61°; C4-C5-N6-H17 174°; C3-N8-C9-C10 180° | 1.26 |